Acidities of COC1CCOCN1 (calculated, isolated molecules, 298.15 K, machine-learned potential, ±1.9 kJ/mol)

ion formed: atom, deprotonation enthalpy (kJ/mol)
COC1CCOC[N-]1: N, 1580